# Vibrations, computed (gas phase, harmonic)

## CC(=O)O/C(CBr)=N\O, C4H6BrNO3

Vibrational wavenumbers, cm⁻¹: 15, 58, 69, 100, 136, 189, 268, 318, 368, 416, 428, 543, 585, 656, 671, 712, 844, 896, 968, 1018, 1037, 1072, 1158, 1227, 1258, 1314, 1411, 1420, 1478, 1480, 1486, 1724, 1825, 3069, 3131, 3145, 3188, 3207, 3838
Zero-point energy: 279 kJ/mol
Entropy at 298.15 K (vibrations below 60 cm^-1 counted as 60): 430.1 J/(mol K)
Rotational constants (GHz): 1.452, 0.720, 0.558

## O=C(O)[C@H]1CC[C@@H](Cl)CC1, C7H11ClO2

Vibrational wavenumbers, cm⁻¹: 32, 70, 176, 186, 209, 294, 345, 374, 386, 467, 488, 580, 589, 643, 723, 736, 795, 843, 884, 929, 937, 946, 1044, 1057, 1094, 1104, 1110, 1159, 1179, 1221, 1240, 1279, 1307, 1316, 1326, 1360, 1371, 1382, 1387, 1399, 1429, 1477, 1489, 1492, 1508, 1815, 3020, 3020, 3025, 3052, 3065, 3099, 3099, 3107, 3110, 3113, 3772
Zero-point energy: 465 kJ/mol
Entropy at 298.15 K (vibrations below 60 cm^-1 counted as 60): 403.6 J/(mol K)
Rotational constants (GHz): 2.204, 0.651, 0.619

## COc1ccc([C@@H]2CCC=C2S)cc1, C12H14OS

Vibrational wavenumbers, cm⁻¹: 30, 57, 76, 94, 152, 179, 215, 228, 235, 262, 288, 346, 391, 415, 427, 467, 488, 553, 596, 628, 647, 741, 767, 818, 820, 826, 846, 870, 892, 934, 942, 955, 980, 985, 1024, 1030, 1060, 1083, 1109, 1127, 1172, 1183, 1194, 1213, 1229, 1233, 1264, 1275, 1298, 1316, 1328, 1337, 1343, 1379, 1455, 1480, 1489, 1506, 1507, 1518, 1553, 1629, 1651, 1664, 2687, 3014, 3021, 3024, 3058, 3083, 3089, 3116, 3158, 3168, 3173, 3201, 3204, 3219
Zero-point energy: 604 kJ/mol
Entropy at 298.15 K (vibrations below 60 cm^-1 counted as 60): 480.0 J/(mol K)
Rotational constants (GHz): 1.345, 0.314, 0.287